## Bond lengths and angles (computed, gas phase, atoms numbered as in the SMILES, hydrogens last)

### C=C[C@@H](C)C[C@H](C=C)OC(F)(F)F

{"bond": "C1=C2", "length_angstrom": 1.332}
{"bond": "C2-C3", "length_angstrom": 1.499}
{"bond": "C3-C4", "length_angstrom": 1.527}
{"bond": "C3-C5", "length_angstrom": 1.531}
{"bond": "C5-C6", "length_angstrom": 1.517}
{"bond": "C6-C7", "length_angstrom": 1.494}
{"bond": "C7=C8", "length_angstrom": 1.330}
{"bond": "C6-O9", "length_angstrom": 1.457}
{"bond": "O9-C10", "length_angstrom": 1.334}
{"bond": "C10-F11", "length_angstrom": 1.342}
{"bond": "C10-F12", "length_angstrom": 1.337}
{"bond": "C10-F13", "length_angstrom": 1.323}
{"bond": "C1-H14", "length_angstrom": 1.082}
{"bond": "C1-H15", "length_angstrom": 1.081}
{"bond": "C2-H16", "length_angstrom": 1.087}
{"bond": "C3-H17", "length_angstrom": 1.092}
{"bond": "C4-H18", "length_angstrom": 1.091}
{"bond": "C4-H19", "length_angstrom": 1.089}
{"bond": "C4-H20", "length_angstrom": 1.090}
{"bond": "C5-H21", "length_angstrom": 1.093}
{"bond": "C5-H22", "length_angstrom": 1.093}
{"bond": "C6-H23", "length_angstrom": 1.091}
{"bond": "C7-H24", "length_angstrom": 1.084}
{"bond": "C8-H25", "length_angstrom": 1.082}
{"bond": "C8-H26", "length_angstrom": 1.080}

{"angle": "C1-C2-C3", "value_degrees": 125.1}
{"angle": "C2-C3-C4", "value_degrees": 110.3}
{"angle": "C2-C3-C5", "value_degrees": 110.6}
{"angle": "C4-C3-C5", "value_degrees": 109.8}
{"angle": "C3-C5-C6", "value_degrees": 113.8}
{"angle": "C5-C6-C7", "value_degrees": 112.3}
{"angle": "C5-C6-O9", "value_degrees": 105.5}
{"angle": "C7-C6-O9", "value_degrees": 109.5}
{"angle": "C6-C7-C8", "value_degrees": 123.2}
{"angle": "C6-O9-C10", "value_degrees": 116.2}
{"angle": "O9-C10-F11", "value_degrees": 112.5}
{"angle": "O9-C10-F12", "value_degrees": 113.4}
{"angle": "O9-C10-F13", "value_degrees": 108.4}
{"angle": "F11-C10-F12", "value_degrees": 106.3}

### C=C[C@@H](C)C[C@@H](C=C)c1ccc(Cl)cc1

{"bond": "C1=C2", "length_angstrom": 1.332}
{"bond": "C2-C3", "length_angstrom": 1.499}
{"bond": "C3-C4", "length_angstrom": 1.528}
{"bond": "C3-C5", "length_angstrom": 1.531}
{"bond": "C5-C6", "length_angstrom": 1.535}
{"bond": "C6-C7", "length_angstrom": 1.504}
{"bond": "C7=C8", "length_angstrom": 1.332}
{"bond": "C6-C9", "length_angstrom": 1.513}
{"bond": "C9:C10", "length_angstrom": 1.393}
{"bond": "C10:C11", "length_angstrom": 1.391}
{"bond": "C11:C12", "length_angstrom": 1.387}
{"bond": "C12-Cl13", "length_angstrom": 1.733}
{"bond": "C12:C14", "length_angstrom": 1.388}
{"bond": "C14:C15", "length_angstrom": 1.389}
{"bond": "C15:C9", "length_angstrom": 1.396}
{"bond": "C1-H16", "length_angstrom": 1.080}
{"bond": "C1-H17", "length_angstrom": 1.083}
{"bond": "C2-H18", "length_angstrom": 1.088}
{"bond": "C3-H19", "length_angstrom": 1.093}
{"bond": "C4-H20", "length_angstrom": 1.091}
{"bond": "C4-H21", "length_angstrom": 1.090}
{"bond": "C4-H22", "length_angstrom": 1.089}
{"bond": "C5-H23", "length_angstrom": 1.094}
{"bond": "C5-H24", "length_angstrom": 1.094}
{"bond": "C6-H25", "length_angstrom": 1.093}
{"bond": "C7-H26", "length_angstrom": 1.086}
{"bond": "C8-H27", "length_angstrom": 1.080}
{"bond": "C8-H28", "length_angstrom": 1.082}
{"bond": "C10-H29", "length_angstrom": 1.082}
{"bond": "C11-H30", "length_angstrom": 1.080}
{"bond": "C14-H31", "length_angstrom": 1.080}
{"bond": "C15-H32", "length_angstrom": 1.082}

{"angle": "C1-C2-C3", "value_degrees": 125.0}
{"angle": "C2-C3-C4", "value_degrees": 110.1}
{"angle": "C2-C3-C5", "value_degrees": 110.9}
{"angle": "C4-C3-C5", "value_degrees": 109.8}
{"angle": "C3-C5-C6", "value_degrees": 113.9}
{"angle": "C5-C6-C7", "value_degrees": 111.1}
{"angle": "C5-C6-C9", "value_degrees": 111.5}
{"angle": "C7-C6-C9", "value_degrees": 110.3}
{"angle": "C6-C7-C8", "value_degrees": 124.4}
{"angle": "C6-C9-C10", "value_degrees": 120.3}
{"angle": "C6-C9-C15", "value_degrees": 121.4}
{"angle": "C10-C9-C15", "value_degrees": 118.2}
{"angle": "C9-C10-C11", "value_degrees": 121.4}
{"angle": "C10-C11-C12", "value_degrees": 119.0}